## Reaction thermochemistry, calculated (isolated molecules, 298.15 K, machine-learned potential, ±3 kJ/mol)

reaction: heat of reaction (kJ/mol)
- O=CC1COC(=O)C1 + OO (hydrogen peroxide) -> O=C1CC(C(=O)O)CO1 + O (water): -372
- O=CC1COC(=O)C1 + C#N (hydrogen cyanide) -> N#CC(O)C1COC(=O)C1: -58
- O=CC1COC(=O)C1 + [H][H] (hydrogen) -> O=C1CC(CO)CO1: -81
- O=CC1COC(=O)C1 + CO (methanol) -> COC(O)C1COC(=O)C1: -59
- C#CCC1(C)OCCO1 + ClCl (chlorine) -> C#CCC1(CCl)OCCO1 + Cl (hydrogen chloride): -111
- C#CCC1(C)OCCO1 + [H][H] (hydrogen) -> C=CCC1(C)OCCO1: -170
- C#CCC1(C)OCCO1 + ClCl (chlorine) -> C#CC(Cl)C1(C)OCCO1 + Cl (hydrogen chloride): -104
- C#CCC1(C)OCCO1 + C (methane) -> C#CC (propyne) + CC1(C)OCCO1: 6